## Electron affinities of radicals (computed, gas phase, 298.15 K, from a machine-learned potential, ±2 kJ/mol)

radical: anion, electron affinity (kJ/mol)
- [O]C(=O)Cc1cnn[nH]1: O=C([O-])Cc1cnn[nH]1, 423.3
- O=C(O)[CH]c1cnn[nH]1: O=C(O)[CH-]c1cnn[nH]1, 245.5
- O=C(O)CC1=CN=N[N]1: O=C(O)Cc1cnn[n-]1, 340.9
- [O]C(=O)Cc1ncsn1: O=C([O-])Cc1ncsn1, 354.5
- O=C(O)[CH]c1ncsn1: O=C(O)[CH-]c1ncsn1, 249.2